Geometry (calculated, gas phase, Å, at the energy minimum):

CC(=O)N[C@@H]1CCC[C@H](C(C)=O)O1, C9H15NO3:

Rotational constants (GHz): 1.205, 0.507, 0.387

28
CC(=O)N[C@@H]1CCC[C@H](C(C)=O)O1 C9H15NO3
C -1.515 2.696 -2.607
C -1.542 1.414 -1.815
O -1.951 0.368 -2.275
N -1.072 1.518 -0.529
C -0.825 0.356 0.257
C -0.875 0.657 1.743
C -0.537 -0.600 2.540
C 0.776 -1.206 2.058
C 0.730 -1.381 0.552
C 2.017 -1.950 -0.028
C 2.357 -1.572 -1.441
O 2.698 -2.701 0.635
O 0.460 -0.149 -0.098
H -0.598 2.720 -3.195
H -2.358 2.703 -3.291
H -1.545 3.579 -1.972
H -0.610 2.369 -0.261
H -1.578 -0.388 -0.019
H -1.866 1.032 2.001
H -0.146 1.444 1.959
H -1.341 -1.330 2.410
H -0.486 -0.371 3.604
H 0.970 -2.168 2.529
H 1.612 -0.546 2.301
H -0.064 -2.101 0.291
H 1.490 -1.709 -2.086
H 3.194 -2.171 -1.781
H 2.607 -0.513 -1.481

C#CCOC(=O)NCC=O, C6H7NO3:

Rotational constants (GHz): 3.350, 0.571, 0.557

17
C#CCOC(=O)NCC=O C6H7NO3
C -2.111 2.028 2.570
C -2.268 1.218 1.693
C -2.469 0.226 0.639
O -1.296 -0.563 0.425
C -0.375 0.017 -0.382
O -0.534 1.061 -0.971
N 0.736 -0.744 -0.446
C 1.856 -0.332 -1.234
C 2.977 -1.319 -1.087
O 2.910 -2.303 -0.392
H -1.967 2.747 3.337
H -2.755 0.717 -0.288
H -3.238 -0.483 0.932
H 0.817 -1.586 0.099
H 2.224 0.655 -0.936
H 1.605 -0.253 -2.296
H 3.886 -1.088 -1.664

NCN1CCO[C@@H](Cc2ccccc2)C1, C12H18N2O:

Rotational constants (GHz): 1.021, 0.362, 0.309

33
NCN1CCO[C@@H](Cc2ccccc2)C1 C12H18N2O
N 2.924 1.160 -0.622
C 2.172 0.466 -1.640
N 1.787 -0.898 -1.277
C 1.383 -1.709 -2.421
C -0.018 -1.383 -2.912
O -0.959 -1.517 -1.857
C -0.643 -0.646 -0.779
C -1.724 -0.828 0.274
C -1.594 0.170 1.392
C -1.999 1.493 1.201
C -1.847 2.438 2.208
C -1.285 2.074 3.427
C -0.880 0.759 3.630
C -1.034 -0.183 2.618
C 0.752 -0.961 -0.250
H 3.638 0.547 -0.250
H 2.333 1.441 0.147
H 1.318 1.105 -1.898
H 2.791 0.381 -2.534
H 1.404 -2.757 -2.114
H 2.107 -1.576 -3.226
H -0.329 -2.075 -3.693
H -0.062 -0.363 -3.314
H -0.674 0.390 -1.145
H -1.666 -1.846 0.662
H -2.690 -0.720 -0.220
H -2.444 1.780 0.256
H -2.171 3.456 2.043
H -1.169 2.806 4.213
H -0.447 0.467 4.577
H -0.719 -1.205 2.783
H 0.735 -1.978 0.154
H 1.011 -0.287 0.566

C=CCN[C@@H](C(=O)O)c1ccncc1, C10H12N2O2:

Rotational constants (GHz): 0.725, 0.658, 0.436

26
C=CCN[C@@H](C(=O)O)c1ccncc1 C10H12N2O2
C -2.373 1.934 -0.790
C -2.627 0.675 -0.437
C -1.838 -0.502 -0.924
N -1.324 -1.275 0.200
C -0.303 -0.597 0.975
C 0.249 -1.583 1.981
O 0.330 -2.769 1.799
O 0.692 -0.971 3.091
C 0.866 -0.050 0.166
C 1.148 1.309 0.137
C 2.201 1.763 -0.651
N 2.972 0.964 -1.390
C 2.695 -0.343 -1.351
C 1.665 -0.894 -0.600
H -2.976 2.754 -0.429
H -1.555 2.171 -1.459
H -3.440 0.450 0.244
H -2.493 -1.167 -1.489
H -1.052 -0.152 -1.606
H -0.981 -2.180 -0.093
H -0.756 0.233 1.517
H 1.083 -1.656 3.647
H 0.554 2.008 0.710
H 2.435 2.819 -0.691
H 3.332 -0.980 -1.950
H 1.498 -1.963 -0.607

O=C1C[C@@H]([N+](=O)[O-])CN1c1ccccc1, C10H10N2O3:

Rotational constants (GHz): 1.237, 0.382, 0.336

25
O=C1C[C@@H]([N+](=O)[O-])CN1c1ccccc1 C10H10N2O3
O 0.994 -0.240 2.419
C 1.176 0.276 1.342
C 2.381 1.117 0.959
C 2.291 1.255 -0.543
N 3.042 0.156 -1.246
O 3.259 -0.877 -0.637
O 3.344 0.373 -2.410
C 0.803 1.067 -0.847
N 0.327 0.249 0.255
C -0.959 -0.332 0.223
C -1.316 -1.350 1.111
C -2.587 -1.905 1.038
C -3.509 -1.467 0.093
C -3.148 -0.461 -0.791
C -1.880 0.108 -0.730
H 3.298 0.654 1.308
H 2.277 2.095 1.430
H 2.686 2.173 -0.962
H 0.307 2.041 -0.871
H 0.642 0.575 -1.805
H -0.609 -1.690 1.847
H -2.853 -2.692 1.729
H -4.494 -1.908 0.046
H -3.849 -0.110 -1.534
H -1.623 0.894 -1.424